**Bonds broken and formed (computed, gas phase, 298.15 K, bond dissociation enthalpies in kJ/mol, machine-learned potential, ±3 kJ/mol)**

NCc1cc2cccc(CN)c2[nH]1 + ClCl -> Cl + NCc1cc2c(Cl)ccc(CN)c2[nH]1: ΔH -128.7 kJ/mol
  broken: H-C in NCc1cc2cccc(CN)c2[nH]1 472.5, Cl-Cl in ClCl 242.0
  formed: H-Cl in Cl 431.1, C-Cl in NCc1cc2c(Cl)ccc(CN)c2[nH]1 412.1

NCc1cc2cccc(Cl)c2[nH]1 + S -> NCc1cc2cccc(S)c2[nH]1 + Cl: ΔH -14.0 kJ/mol
  broken: C-Cl in NCc1cc2cccc(Cl)c2[nH]1 413.2, S-H in S 380.5
  formed: C-S in NCc1cc2cccc(S)c2[nH]1 376.6, Cl-H in Cl 431.1

NCc1cccc2cc(-c3ccccc3)[nH]c12 + OO -> Oc1cccc2cc(-c3ccccc3)[nH]c12 + NCO: ΔH -227.7 kJ/mol
  broken: C-C in NCc1cccc2cc(-c3ccccc3)[nH]c12 418.3, O-O in OO 209.5
  formed: C-O in Oc1cccc2cc(-c3ccccc3)[nH]c12 468.9, C-O in NCO 386.6